Vibrations of O=CN(C[SiH3])CS, C3H9NOSSi (computed, isolated molecules, harmonic)

Frequencies (harmonic, cm-1): 56, 78, 103, 211, 228, 286, 314, 344, 365, 462, 500, 533, 688, 717, 744, 805, 860, 894, 938, 952, 972, 1022, 1041, 1196, 1205, 1290, 1315, 1332, 1413, 1455, 1463, 1470, 1736, 2243, 2267, 2281, 2699, 2999, 3018, 3080, 3092, 3164
Zero-point energy: 74.1 kcal/mol
Entropy at 298.15 K (vibrations below 60 cm^-1 counted as 60): 396.3 J/(mol K)
Rotational constants (GHz): 2.111, 1.384, 0.965